Conformers of C/C=C\C=C/C1CCC1, calculated (isolated molecules, atoms numbered as in the SMILES, hydrogens last, machine-learned potential, ±0.4 kJ/mol)

{"conformer": "1", "shape": "C2-C3-C4-C5 -179°; C4-C5-C6-C7 -128°", "delta_e_kj_per_mol": 0.0}
{"conformer": "2", "shape": "C2-C3-C4-C5 180°; C4-C5-C6-C7 129°", "delta_e_kj_per_mol": 4.8}
{"conformer": "3", "shape": "C2-C3-C4-C5 -55°; C4-C5-C6-C7 -130°", "delta_e_kj_per_mol": 7.4}
{"conformer": "4", "shape": "C2-C3-C4-C5 -180°; C4-C5-C6-C7 -55°", "delta_e_kj_per_mol": 11.6}